Calculated positions (Å), molecules relaxed and distorted. Atoms in the order of the SMILES, hydrogens last

CC(C)[C@@H]1CCC[C@H](OS(C)(=O)=O)C1

Relaxed:
{"atoms": ["C", "C", "C", "C", "C", "C", "C", "C", "O", "S", "C", "O", "O", "C", "H", "H", "H", "H", "H", "H", "H", "H", "H", "H", "H", "H", "H", "H", "H", "H", "H", "H", "H", "H"],
 "positions": [[0.405, -1.276, -2.92], [-0.346, -1.888, -1.74], [-0.008, -3.374, -1.651], [-0.049, -1.154, -0.424], [-0.805, -1.758, 0.762], [-0.54, -1.005, 2.062], [-0.884, 0.474, 1.929], [-0.109, 1.062, 0.773], [-0.529, 2.455, 0.64], [0.555, 3.532, 0.26], [1.265, 3.903, 1.828], [-0.169, 4.666, -0.189], [1.559, 2.931, -0.554], [-0.375, 0.338, -0.529], [0.096, -0.254, -3.127], [1.48, -1.27, -2.725], [0.234, -1.863, -3.822], [-1.421, -1.792, -1.93], [-0.173, -3.859, -2.613], [1.044, -3.509, -1.387], [-0.611, -3.898, -0.911], [1.028, -1.255, -0.227], [-1.877, -1.733, 0.541], [-0.531, -2.804, 0.895], [-1.113, -1.446, 2.877], [0.517, -1.108, 2.328], [-0.655, 1.018, 2.847], [-1.951, 0.597, 1.731], [0.962, 1.046, 0.989], [1.699, 2.998, 2.245], [0.486, 4.299, 2.472], [2.039, 4.645, 1.658], [-1.434, 0.463, -0.779], [0.21, 0.817, -1.311]]}

6794 meV higher:
{"atoms": ["C", "C", "C", "C", "C", "C", "C", "C", "O", "S", "C", "O", "O", "C", "H", "H", "H", "H", "H", "H", "H", "H", "H", "H", "H", "H", "H", "H", "H", "H", "H", "H", "H", "H"],
 "positions": [[0.412, -1.345, -2.816], [-0.265, -1.888, -1.728], [0.07, -3.346, -1.645], [-0.185, -1.054, -0.415], [-0.895, -1.717, 0.709], [-0.58, -1.057, 2.051], [-0.913, 0.519, 2.0], [-0.04, 1.059, 0.764], [-0.581, 2.427, 0.579], [0.503, 3.582, 0.322], [1.363, 3.922, 1.745], [-0.198, 4.706, -0.309], [1.453, 2.942, -0.537], [-0.428, 0.379, -0.639], [0.12, -0.299, -3.273], [1.542, -1.323, -2.751], [0.122, -1.794, -3.843], [-1.432, -1.777, -1.916], [-0.247, -3.943, -2.703], [0.962, -3.535, -1.446], [-0.553, -3.817, -0.946], [1.082, -1.226, -0.159], [-1.88, -1.739, 0.614], [-0.375, -2.772, 0.868], [-1.028, -1.518, 2.807], [0.505, -1.149, 2.336], [-0.679, 1.049, 2.858], [-1.936, 0.53, 1.704], [0.893, 1.072, 0.977], [1.698, 3.103, 2.209], [0.527, 4.313, 2.484], [2.001, 4.535, 1.786], [-1.452, 0.516, -0.755], [0.201, 0.786, -1.216]]}

C=C(C)CNC(=O)CCC(C)=O

Relaxed:
{"atoms": ["C", "C", "C", "C", "N", "C", "O", "C", "C", "C", "C", "O", "H", "H", "H", "H", "H", "H", "H", "H", "H", "H", "H", "H", "H", "H", "H"],
 "positions": [[-2.315, 0.028, -0.573], [-2.527, -0.082, 0.738], [-3.801, 0.355, 1.399], [-1.503, -0.638, 1.694], [-0.331, -1.204, 1.072], [0.816, -0.496, 0.933], [0.978, 0.612, 1.418], [1.927, -1.201, 0.178], [2.757, -0.19, -0.587], [1.966, 0.469, -1.696], [2.57, 1.701, -2.309], [0.898, 0.025, -2.061], [-3.079, 0.445, -1.215], [-1.382, -0.263, -1.034], [-4.284, -0.483, 1.904], [-4.498, 0.769, 0.673], [-3.601, 1.114, 2.156], [-1.976, -1.397, 2.323], [-1.156, 0.159, 2.353], [-0.447, -2.02, 0.497], [1.517, -1.95, -0.498], [2.549, -1.714, 0.913], [3.633, -0.661, -1.041], [3.123, 0.584, 0.087], [2.505, 2.514, -1.585], [3.626, 1.546, -2.528], [2.032, 1.975, -3.212]]}

329 meV higher:
{"atoms": ["C", "C", "C", "C", "N", "C", "O", "C", "C", "C", "C", "O", "H", "H", "H", "H", "H", "H", "H", "H", "H", "H", "H", "H", "H", "H", "H"],
 "positions": [[-2.311, 0.075, -0.57], [-2.506, -0.069, 0.744], [-3.769, 0.37, 1.424], [-1.534, -0.624, 1.697], [-0.348, -1.208, 1.057], [0.796, -0.511, 0.946], [0.968, 0.599, 1.421], [1.946, -1.199, 0.171], [2.725, -0.178, -0.576], [1.967, 0.46, -1.68], [2.571, 1.721, -2.318], [0.891, 0.017, -2.086], [-3.057, 0.456, -1.23], [-1.37, -0.268, -1.052], [-4.306, -0.478, 1.876], [-4.488, 0.789, 0.661], [-3.592, 1.111, 2.157], [-1.994, -1.38, 2.354], [-1.159, 0.133, 2.334], [-0.448, -2.002, 0.497], [1.551, -1.921, -0.479], [2.549, -1.727, 0.921], [3.6, -0.678, -1.073], [3.149, 0.603, 0.081], [2.49, 2.511, -1.57], [3.589, 1.543, -2.555], [2.027, 2.008, -3.195]]}

Clc1ccc([C@@H]2CC[C@@H]2C2CCC2)cc1

11202 meV higher:
{"atoms": ["Cl", "C", "C", "C", "C", "C", "C", "C", "C", "C", "C", "C", "C", "C", "C", "H", "H", "H", "H", "H", "H", "H", "H", "H", "H", "H", "H", "H", "H", "H", "H", "H"],
 "positions": [[-3.834, 2.807, 2.384], [-2.642, 2.116, 0.924], [-1.869, 2.937, 0.603], [-0.879, 2.223, -0.364], [-1.078, 0.843, -0.727], [-0.174, 0.312, -1.727], [-0.388, -1.163, -2.374], [1.024, -1.325, -2.045], [1.125, -0.464, -1.047], [1.135, -0.82, 0.338], [2.532, -1.714, 0.801], [1.965, -1.088, 2.214], [1.234, 0.004, 1.487], [-2.237, 0.183, -0.11], [-3.021, 0.765, 0.679], [-1.546, 3.934, 0.724], [-0.115, 2.82, -0.848], [0.192, 0.839, -2.51], [-0.989, -1.728, -1.61], [-0.897, -0.919, -3.215], [1.267, -2.468, -2.03], [1.857, -1.063, -3.015], [1.796, 0.548, -1.111], [0.194, -1.67, 0.646], [2.149, -2.63, 0.88], [3.292, -1.017, 0.662], [2.689, -0.672, 2.764], [1.432, -1.698, 2.89], [0.131, 0.291, 1.951], [1.698, 0.878, 1.484], [-2.414, -0.603, -0.427], [-3.844, 0.261, 1.079]]}

Relaxed:
{"atoms": ["Cl", "C", "C", "C", "C", "C", "C", "C", "C", "C", "C", "C", "C", "C", "C", "H", "H", "H", "H", "H", "H", "H", "H", "H", "H", "H", "H", "H", "H", "H", "H", "H"],
 "positions": [[-3.779, 2.922, 2.311], [-2.749, 2.151, 1.15], [-1.7, 2.864, 0.585], [-0.881, 2.233, -0.34], [-1.083, 0.901, -0.71], [-0.111, 0.252, -1.647], [-0.391, -1.11, -2.317], [1.11, -1.442, -2.165], [1.201, -0.364, -1.058], [1.057, -0.936, 0.33], [2.28, -1.663, 0.939], [1.903, -1.051, 2.306], [1.075, 0.012, 1.553], [-2.152, 0.217, -0.135], [-2.988, 0.833, 0.792], [-1.531, 3.892, 0.869], [-0.059, 2.785, -0.78], [0.171, 0.972, -2.417], [-0.999, -1.76, -1.692], [-0.814, -1.091, -3.319], [1.375, -2.459, -1.88], [1.676, -1.161, -3.052], [2.075, 0.291, -1.089], [0.179, -1.586, 0.388], [2.331, -2.746, 0.853], [3.206, -1.23, 0.557], [2.71, -0.708, 2.949], [1.26, -1.723, 2.874], [0.12, 0.32, 1.975], [1.671, 0.901, 1.339], [-2.348, -0.81, -0.406], [-3.815, 0.297, 1.234]]}

CC(C)(C)/C=N\O

Relaxed:
{"atoms": ["C", "C", "C", "C", "C", "N", "O", "H", "H", "H", "H", "H", "H", "H", "H", "H", "H", "H"],
 "positions": [[0.197, 1.151, 1.396], [0.085, 0.187, 0.216], [0.934, -1.054, 0.506], [0.588, 0.889, -1.05], [-1.373, -0.189, 0.073], [-1.953, -0.96, -0.764], [-1.057, -1.531, -1.685], [-0.153, 0.686, 2.318], [1.236, 1.448, 1.54], [-0.392, 2.053, 1.223], [1.971, -0.752, 0.663], [0.59, -1.557, 1.409], [0.898, -1.76, -0.319], [1.621, 1.205, -0.899], [-0.01, 1.775, -1.263], [0.546, 0.229, -1.911], [-2.08, 0.241, 0.775], [-1.646, -2.062, -2.226]]}

1063 meV higher:
{"atoms": ["C", "C", "C", "C", "C", "N", "O", "H", "H", "H", "H", "H", "H", "H", "H", "H", "H", "H"],
 "positions": [[0.241, 1.12, 1.317], [0.023, 0.207, 0.228], [0.918, -1.014, 0.524], [0.622, 0.875, -1.056], [-1.338, -0.226, 0.089], [-1.915, -1.064, -0.788], [-1.098, -1.544, -1.698], [-0.121, 0.645, 2.305], [1.191, 1.481, 1.473], [-0.426, 2.024, 1.169], [2.019, -0.737, 0.683], [0.593, -1.501, 1.419], [0.871, -1.75, -0.303], [1.587, 1.21, -0.942], [0.048, 1.842, -1.298], [0.546, 0.16, -1.909], [-2.087, 0.262, 0.744], [-1.658, -2.043, -2.228]]}